**Calculated vibrations of C[C@H](Oc1cnncc1CCO)C(=O)N[C@H]1CCCSCC1, C15H23N3O3S (gas phase, harmonic)**

Frequencies (harmonic, cm-1): 40, 45, 52, 76, 81, 86, 97, 123, 130, 154, 167, 181, 191, 213, 230, 237, 246, 259, 273, 293, 306, 338, 349, 375, 425, 443, 451, 454, 485, 527, 536, 590, 598, 619, 647, 664, 679, 709, 724, 763, 765, 782, 787, 789, 844, 856, 864, 893, 915, 917, 950, 951, 960, 974, 986, 1010, 1030, 1046, 1065, 1067, 1097, 1111, 1116, 1124, 1155, 1161, 1168, 1189, 1195, 1209, 1230, 1232, 1254, 1269, 1286, 1292, 1299, 1316, 1323, 1325, 1331, 1342, 1360, 1370, 1374, 1377, 1379, 1406, 1409, 1414, 1419, 1430, 1472, 1479, 1481, 1491, 1497, 1497, 1503, 1504, 1507, 1519, 1585, 1606, 1621, 1736, 3030, 3034, 3041, 3045, 3052, 3052, 3064, 3068, 3069, 3075, 3078, 3082, 3084, 3110, 3116, 3124, 3137, 3142, 3145, 3170, 3203, 3479, 3768
Zero-point energy: 10.349 eV
Entropy at 298.15 K (vibrations below 60 cm^-1 counted as 60): 631.3 J/(mol K)
Rotational constants (GHz): 0.337, 0.245, 0.206